**Computed heats of reaction (gas phase, 298.15 K, ±2 kJ/mol)**

reaction: type | heat of reaction (kJ/mol) | ΔG (kJ/mol)
- COC(=O)NCC(C)(C)C + water, O → CC(C)(C)CNC(=O)O + methanol, CO: hydrolysis of the C(=O)-O bond | 17.1 | 12.3
- COC(=O)NCC(C)=O + methanol, CO → COC(=O)NCC(C)(O)OC: addition of methanol to the carbonyl group | -44.1 | 17.4
- COC(=O)NCC(C)C + water, O → CC(C)CNC(=O)O + methanol, CO: hydrolysis of the C(=O)-O bond | 17.2 | 12.3
- COC(=O)NCC1CC1 + hydrogen, [H][H] → CCCCNC(=O)OC: opening of the three-membered ring with hydrogen | -150.8 | -116.9
- COC(=O)NCC=O + water, O → COC(=O)NCC(O)O: hydration of the carbonyl group | -38.5 | 12.1
- COC(=O)NCCN + water, O → methanol, CO + NCCNC(=O)O: hydrolysis of the C(=O)-O bond | 16.5 | 11.9
- COC(=O)NCCl + water, O → methanol, CO + O=C(O)NCCl: hydrolysis of the C(=O)-O bond | 19.5 | 15.0
- COC(=O)NCF + water, O → methanol, CO + O=C(O)NCF: hydrolysis of the C(=O)-O bond | 19.2 | 14.8
- COC(=O)NCN(C)C + water, O → CN(C)CN + COC(=O)O: hydrolysis of the C(=O)-N bond | 34.1 | 29.9
- COC(=O)NCO → COC(=O)NC=O + hydrogen, [H][H]: loss of hydrogen from the alcohol | 39.3 | 3.1
- COC(=O)NCOC(C)=O + water, O → CC(=O)OCNC(=O)O + methanol, CO: hydrolysis of the C(=O)-O bond | 18.5 | 13.6
- COC(=O)NCS(C)(=O)=O + chlorine, ClCl → CS(=O)(=O)CNC(=O)OCCl + hydrogen chloride, Cl: chlorination of a saturated carbon | -117.4 | -113.4